# Geometry and vibrations of NCC(=S)CCCO, C5H11NOS (calculated, gas phase, Å, at the energy minimum)

Harmonic vibrations (cm^-1): 40, 95, 162, 186, 204, 269, 296, 339, 388, 451, 483, 586, 685, 748, 790, 866, 883, 947, 981, 1031, 1071, 1079, 1114, 1153, 1158, 1204, 1233, 1268, 1310, 1346, 1346, 1385, 1410, 1416, 1473, 1482, 1491, 1496, 1520, 1661, 2997, 3038, 3039, 3066, 3078, 3089, 3097, 3123, 3500, 3582, 3619
Zero-point energy: 103.3 kcal/mol
Entropy at 298.15 K (vibrations below 60 cm^-1 counted as 60): 393.1 J/(mol K)
Rotational constants (GHz): 2.390, 1.169, 0.894

19
NCC(=S)CCCO C5H11NOS
C -1.0654 0.8892 1.2048
O -0.3733 0.1169 2.1627
H 2.1061 -1.4600 0.1756
S -0.0649 0.3508 -2.9652
H -1.8254 1.4533 1.7439
C -0.7892 -0.8836 -0.6395
H -2.2566 0.6911 -0.5696
H 1.4779 1.3088 -0.5170
H 0.4233 -0.2209 1.7241
H 2.3230 0.1976 -1.5725
C 0.2329 -0.1260 -1.4406
C 1.5544 0.2572 -0.7998
H -0.3969 1.6226 0.7390
H 2.6914 -0.1086 0.8500
H -1.3803 -1.4779 -1.3325
N 1.8700 -0.5044 0.4112
C -1.7400 0.0398 0.1390
H -0.2991 -1.5549 0.0656
H -2.4879 -0.5911 0.6210